## Enthalpies of isomers (computed, gas phase, 298.15 K)

### C5H8N2 (±0.17 kcal/mol)

isomer: relative enthalpy (kcal/mol)
C#CC[N@@]1C[C@@H]1N: 0.0
C#CC[N@@]1C[C@H]1N: 2.2

### C14H22BN3O4 (±0.9 kcal/mol)

C=C[C@@]1(C(=O)N[C@@H]2CO[C@](C#N)(B(O)O)C2)NCCC[C@@H]1C: 0.0
C[C@@](CC#C[C@H]1CCCOC1)(CB(O)OCN)c1nnco1: 44.2

### C5H6N2O3 (±0.5 kcal/mol)

N#CC[C@@H](NC=O)C(=O)O: 0.0
N#CCOC(=O)NCC=O: 20.5
N#CCNC(=O)OCC=O: 21.5
C#C[C@@H](NC(N)=O)C(=O)O: 26.1
C#CNC(=O)NCC(=O)O: 30.1
N#CCOC(=O)[C@@H](N)C=O: 31.2
N#C[C@@H](N)C(=O)OCC=O: 31.3
C#CN[C@@H](C(N)=O)C(=O)O: 33.3
N#C[C@@H](N[C@H]1CO1)C(=O)O: 45.8
O=C(NO)Nc1ccco1: 50.6
C#CNC(=O)NOC(C)=O: 73.6
N#C[C@@H]1C[C@@H]([N+](=O)[O-])CO1: 92.3

### C8H16N2O (±0.5 kcal/mol)

CC(=O)C1CCN(CN)CC1: 0.0
C[C@@H](O)[C@]12CCN[C@H]1NCC2: 2.4
CN[C@H]1C[C@@H](C)N[C@@H](C=O)C1: 6.9
CC(=O)NC/C=C\CN(C)C: 9.7
NCCN(C=O)CC1CCC1: 14.0
CN(C)[C@@H]1C[C@H]2OCC[C@H]2N1: 16.0
CC(=O)/C=C/N(C)CN(C)C: 19.2
C=C[C@@H]1CN(N(C)C)CCO1: 52.7

### C7H10F3NO3 (±0.6 kcal/mol)

CC(=O)N[C@@H](CC(F)(F)F)OC(C)=O: 0.0
C[C@@H](CC(N)=O)OC(=O)CC(F)(F)F: 0.2
O=C(O)[C@@H]1C[C@@H](OC(F)(F)F)CCN1: 11.7
COC(=O)CN(C)C(=O)CC(F)(F)F: 17.8
CC(=O)N[C@@H](CC=O)COC(F)(F)F: 19.8
CC(=O)CCN(C=O)COC(F)(F)F: 22.0
CC(=O)O[C@@H]1CN(C(F)(F)F)CCO1: 24.0
CN(/C=C/CC(=O)O)COC(F)(F)F: 30.6
CC(=O)CCOC(=N)COC(F)(F)F: 34.5
CN(/C=C/OC(F)(F)F)CCC(=O)O: 37.0
CN(C[C@@H]1CO1)C(=O)COC(F)(F)F: 56.7
CC(C)/C=N/OC(=O)COC(F)(F)F: 61.5

### C8H11Cl (±0.4 kcal/mol)

ClCC1=C[C@@H]2CC[C@H]1C2: 0.0
C#CC[C@@H]1CC[C@@H](Cl)C1: 19.3
Cl/C=C\C=C\C1CCC1: 25.1
C#CC[C@@H](Cl)CC(=C)C: 32.7
C#C[C@@H](Cl)CCC(=C)C: 36.0
Cl/C=C\[C@@H]1C[C@H]1C1CC1: 36.7

### C13H17NS (±0.2 kcal/mol)

c1ccc(C[C@@H]2N[C@@H]3CC[C@@H]3CS2)cc1: 0.0
c1ccc(C[C@@H]2N[C@H]3CC[C@H]3CS2)cc1: 2.3
c1ccc(C[C@@H]2N[C@@H]3CC[C@H]3CS2)cc1: 3.3
c1ccc(C[C@@H]2N[C@H]3CC[C@@H]3CS2)cc1: 6.1

### C5H5N3O2S (±0.5 kcal/mol)

CSc1ccnc([N+](=O)[O-])n1: 0.0
CSc1cnc([N+](=O)[O-])cn1: 4.3